**Isomers of C5H7ClO3, calculated (isolated molecules, 298.15 K, machine-learned potential, ±0.19 kcal/mol)**

| isomer | ΔH relative to the lowest isomer listed (kcal/mol) |
| --- | --- |
| O=C(O)C[C@@H](Cl)[C@@H]1CO1 | 0.0 |
| O=C(O)C[C@@H](Cl)[C@H]1CO1 | 0.8 |